Conformers, calculated (isolated molecules, atoms numbered as in the SMILES, hydrogens last, ±0.004 eV)

CN(C=O)CC(=O)O:

| conformer | shape | ΔE (eV) |
| --- | --- | --- |
| 1 | C1-N2-C3-O4 172°; C1-N2-C5-C6 -75°; N2-C5-C6-O7 1°; C5-C6-O8-H15 179° | 0.000 |
| 2 | C1-N2-C3-O4 171°; C1-N2-C5-C6 -96°; N2-C5-C6-O7 116°; C5-C6-O8-H15 1°; hydrogen bond O8-H···O4 1.79 Å | 0.008 |
| 3 | C1-N2-C3-O4 -4°; C1-N2-C5-C6 -70°; N2-C5-C6-O7 -9°; C5-C6-O8-H15 179° | 0.054 |
| 4 | C1-N2-C3-O4 -175°; C1-N2-C5-C6 74°; N2-C5-C6-O7 -166°; C5-C6-O8-H15 177° | 0.057 |
| 5 | C1-N2-C3-O4 -3°; C1-N2-C5-C6 -68°; N2-C5-C6-O7 153°; C5-C6-O8-H15 -178° | 0.088 |

CN(C=O)C[C@H]1CO1:

| conformer | shape | ΔE (eV) |
| --- | --- | --- |
| 1 | C1-N2-C3-O4 179°; C1-N2-C5-C6 -87°; N2-C5-C6-C7 -29° | 0.000 |
| 2 | C1-N2-C3-O4 -176°; C1-N2-C5-C6 76°; N2-C5-C6-C7 -147° | 0.005 |
| 3 | C1-N2-C3-O4 -1°; C1-N2-C5-C6 65°; N2-C5-C6-C7 -150° | 0.045 |
| 4 | C1-N2-C3-O4 3°; C1-N2-C5-C6 -82°; N2-C5-C6-C7 -24° | 0.060 |
| 5 | C1-N2-C3-O4 -178°; C1-N2-C5-C6 90°; N2-C5-C6-C7 95° | 0.062 |